Bond dissociation enthalpy by substituent (calculated, isolated molecules, 298.15 K, from a machine-learned potential, ±0.5 kcal/mol)

substituent: molecule, product, bond dissociation enthalpy (kcal/mol)
- phenyl: c1ccc(COCOCc2ccncc2)cc1, [CH](OCOCc1ccncc1)c1ccccc1 + [H], 84.4
- dimethylphosphino: CP(C)COCOCc1ccncc1, CP(C)[CH]OCOCc1ccncc1 + [H], 92.9
- methylsulfinyl: CS(=O)COCOCc1ccncc1, CS(=O)[CH]OCOCc1ccncc1 + [H], 94.3
- H: COCOCc1ccncc1, [CH2]OCOCc1ccncc1 + [H], 97.3
- methoxy: COCOCOCc1ccncc1, CO[CH]OCOCc1ccncc1 + [H], 97.6
- bromo: BrCOCOCc1ccncc1, Br[CH]OCOCc1ccncc1 + [H], 98.2

- H: C#CCC1C=CCC1, C#CC[C]1C=CCC1 + [H], 83.5
- fluoro: C#CCC1CCC=C1F, C#CC[C]1CCC=C1F + [H], 84.4
- methyl: C#CCC1CCC=C1C, C#CC[C]1CCC=C1C + [H], 84.8
- methylsulfonyl: C#CCC1CCC=C1S(C)(=O)=O, C#CC[C]1CCC=C1S(C)(=O)=O + [H], 85.4
- phenoxy: C#CCC1CCC=C1Oc1ccccc1, C#CC[C]1CCC=C1Oc1ccccc1 + [H], 85.7
- vinyl: C#CCC1CCC=C1C=C, C#CC[C]1CCC=C1C=C + [H], 87.3